Tautomers, calculated (gas phase, 298.15 K, ±3 kJ/mol)

tautomer A: tautomer B, ΔH (A to B) (kJ/mol), ΔG (A to B) (kJ/mol)
CNS(=O)(=O)C1=CC=CC(=O)C1: CNS(=O)(=O)c1cccc(O)c1, -74, -70
COC(O)=CNS(=O)(=O)c1cccc(Br)c1: COC(=O)CNS(=O)(=O)c1cccc(Br)c1, -105, -104
COC(O)=CNS(=O)(=O)c1cccc(C#N)c1: COC(=O)CNS(=O)(=O)c1cccc(C#N)c1, -104, -103